Bond dissociation enthalpy by substituent (computed, gas phase, 298.15 K, ±0.02 eV)

substituent: molecule, product, bond dissociation enthalpy (eV)
- phenyl: C=CC(NC(=O)c1ccccc1)c1ccccc1, C=CC(NC(=O)c1cc[c]cc1)c1ccccc1 + [H], 4.893
- ethyl: C=CC(CC)NC(=O)c1ccccc1, C=CC(CC)NC(=O)c1cc[c]cc1 + [H], 4.893
- methyl: C=CC(C)NC(=O)c1ccccc1, C=CC(C)NC(=O)c1cc[c]cc1 + [H], 4.893
- methoxy: C=CC(NC(=O)c1ccccc1)OC, C=CC(NC(=O)c1cc[c]cc1)OC + [H], 4.896
- methylthio: C=CC(NC(=O)c1ccccc1)SC, C=CC(NC(=O)c1cc[c]cc1)SC + [H], 4.902

- amino: C#CCC(N)C=O, C#C[CH2] + N[CH]C=O, 2.339
- 4-methoxyphenyl: C#CCC(C=O)c1ccc(OC)cc1, C#C[CH2] + COc1ccc([CH]C=O)cc1, 2.588
- 4-fluorophenyl: C#CCC(C=O)c1ccc(F)cc1, C#C[CH2] + O=C[CH]c1ccc(F)cc1, 2.629
- methoxymethyl: C#CCC(C=O)COC, C#C[CH2] + COC[CH]C=O, 3.061
- H: C#CCCC=O, C#C[CH2] + [CH2]C=O, 3.120

- isopropyl: CC(C)c1cocc1S, CC(C)c1[c]occ1S + [H], 5.132
- acetyl: CC(=O)c1cocc1S, CC(=O)c1[c]occ1S + [H], 5.159
- hydroxymethyl: OCc1cocc1S, OCc1[c]occ1S + [H], 5.178
- chloro: Sc1cocc1Cl, Sc1co[c]c1Cl + [H], 5.257
- nitro: O=[N+]([O-])c1cocc1S, O=[N+]([O-])c1[c]occ1S + [H], 5.295